# Geometry, calculated (gas phase, Å, at the energy minimum)

## CCCC(=O)N(c1nn(CC(=O)CCl)nc1S(N)(=O)=O)C(F)(F)F, C10H13ClF3N5O4S

37
C10H13ClF3N5O4S
C -2.919 -0.256 1.663
N 0.458 -0.351 -1.687
C 3.983 1.923 -3.545
H 4.865 1.291 -3.648
H -2.955 -1.196 2.218
F -2.784 -2.552 0.072
F -3.133 -0.994 -1.355
F -1.562 -2.423 -1.687
N 1.723 -0.906 2.725
H -4.146 2.171 1.057
C -2.177 -1.710 -0.758
N -1.236 -0.878 -0.084
H -3.582 3.060 2.469
H 2.669 -0.567 2.619
H -4.157 0.715 3.094
C -3.350 2.234 1.800
H -2.421 2.474 1.285
C 1.241 -1.381 0.117
C -3.224 0.927 2.571
O 0.072 -2.576 2.011
N 2.292 -1.156 -0.667
S 1.386 -2.120 1.707
O 2.794 1.912 -1.450
O 2.513 -2.982 1.686
C 0.099 -0.876 -0.520
H -3.660 -0.329 0.868
N 1.763 -0.568 -1.724
H -2.443 1.010 3.324
C -1.527 -0.173 1.092
Cl 4.504 3.564 -3.193
H 1.986 -0.043 -3.697
H 3.423 -0.737 -2.924
H 1.020 -0.176 2.689
C 2.582 -0.059 -2.787
C 3.089 1.348 -2.465
H 3.453 1.919 -4.496
O -0.640 0.461 1.621

Rotational constants (GHz): 0.270, 0.119, 0.110

## CCCC(=O)N[C@]1(C(C)C)C[C@H]2Nc3c(C)nnnc3[C@H]21, C15H23N5O

44
C15H23N5O
C -0.526 -0.573 5.420
C -1.015 0.706 -4.122
C -0.655 0.207 4.155
H 0.892 0.422 -2.200
N -0.840 1.534 4.244
H 0.396 2.343 0.008
H -0.235 1.399 -3.795
H 3.860 0.869 -0.041
H -1.112 0.848 -5.199
C -0.581 -0.739 -3.865
H -1.361 -1.267 5.535
H 3.118 0.240 -1.506
O -1.145 -1.932 -1.853
N -0.987 2.300 3.183
N -0.382 -1.665 2.504
H 3.353 -0.818 -0.117
C 0.635 -0.386 -0.271
H -1.588 -0.117 -0.086
C -0.749 0.490 1.812
H -0.709 -2.421 3.080
H -2.633 2.071 -3.657
H -1.233 -2.491 0.732
C -0.716 -0.297 0.538
C -0.596 -0.371 2.897
H 0.393 -1.160 5.415
H -2.236 0.964 -2.348
H 0.912 -2.597 -0.469
H -1.315 -1.431 -4.273
C -0.496 -1.757 1.039
H -3.121 0.377 -3.752
C -0.465 -1.070 -2.391
H 1.484 2.178 -1.382
N 0.446 -0.330 -1.706
C 0.848 -1.823 0.290
H 2.106 2.736 0.155
H 1.697 -1.890 0.970
C 1.396 2.046 -0.301
H 1.770 0.589 1.214
C -2.326 1.051 -3.431
C 1.724 0.615 0.121
H 0.377 -0.937 -4.351
C 3.090 0.196 -0.416
H -0.518 0.107 6.267
N -0.956 1.786 1.948

Rotational constants (GHz): 0.553, 0.196, 0.193

## CCCC(=O)N[C@]1(CCC2CCC2)C[C@H](NC(C)=O)[C@H](CO)[C@@H]1Cl, C18H31ClN2O3

55
C18H31ClN2O3
C 2.794 -2.610 3.349
C -3.125 -0.284 0.373
H -0.731 -0.839 2.676
H 1.789 -0.847 2.620
H 1.093 3.464 -1.498
C 0.318 1.035 -2.773
N 1.749 1.037 -2.545
H 0.432 -1.129 -2.498
H -3.165 0.783 0.607
H -2.796 -0.211 4.656
C 1.515 -2.424 1.182
H -1.471 2.061 -2.292
H -2.757 0.076 -1.688
C -2.300 -0.521 -0.897
H -1.437 1.683 0.028
H 0.155 1.271 -3.823
H 3.230 -1.265 1.718
C 1.160 -1.502 0.038
C 0.059 3.446 -1.850
C -0.281 -0.319 -2.381
C -2.781 -1.031 1.652
C -0.456 2.017 -1.880
H 4.379 2.597 -2.351
H -2.569 -2.086 1.445
C -2.687 -0.884 3.810
C -0.591 1.305 -0.537
H 2.109 0.357 -1.886
O -0.065 4.055 -3.114
C -0.791 -0.202 -0.914
H 4.599 1.644 -3.812
H 3.391 -2.076 4.085
N -0.147 -1.154 -0.024
Cl 0.802 1.591 0.557
H -1.134 -0.528 -3.027
H 2.089 -3.252 0.764
H -2.432 -1.877 4.176
C 2.360 -1.688 2.220
C -1.749 -0.452 2.665
H 4.247 0.829 -2.268
H -0.536 4.030 -1.145
H 3.393 -3.437 2.966
H -0.717 -1.497 0.727
H -4.564 -1.744 2.860
O 2.192 2.711 -4.004
H -4.359 0.013 2.726
O 2.023 -1.114 -0.740
C 2.581 1.864 -3.199
H 0.620 -2.842 1.650
H 0.668 3.709 -3.648
H -2.400 -1.565 -1.208
H 1.931 -3.035 3.863
H -1.697 0.633 2.573
C 4.044 1.705 -2.879
C -3.834 -0.942 2.782
H -4.151 -0.559 0.111

Rotational constants (GHz): 0.309, 0.159, 0.125

## CCCC(=O)N[C@H]1CN[C@H](B(O)OC(=O)OC)C[C@]1(OC)OCC, C14H27BN2O7

51
C14H27BN2O7
H -0.442 -0.503 2.196
H -3.636 -0.286 -3.040
H 4.357 3.308 0.116
H 6.504 3.543 3.942
H 1.345 -0.536 -3.390
H -5.042 -2.538 1.223
C -3.134 -3.061 0.426
H -2.705 -3.568 -0.442
O 0.842 -1.141 -1.468
C 0.220 0.092 -1.147
C -5.199 -2.504 -0.922
C 1.219 1.198 -0.822
C 4.419 2.974 2.500
O 3.683 2.713 -0.246
H -3.072 0.199 -1.436
O 3.483 2.121 2.085
C -4.654 -3.095 0.370
H 0.647 2.114 -0.672
H 1.863 1.357 -1.685
H 5.261 4.782 4.202
H 1.568 0.701 2.424
H -2.778 -3.588 1.314
C 1.757 -1.097 -2.551
H -6.286 -2.569 -0.956
H -2.995 1.341 -2.781
H 2.569 -0.051 0.262
C 2.025 0.900 0.434
N -1.406 -1.439 -0.102
C -1.497 -0.191 -2.867
C 0.228 -0.393 1.344
H -1.359 -1.240 -2.614
N 1.081 0.764 1.541
H -4.805 -3.034 -1.791
C -2.594 -1.645 0.521
H -1.333 -0.082 -3.940
H -4.986 -4.129 0.476
O 5.061 3.723 1.799
B 3.114 1.992 0.730
C -0.636 -0.227 0.091
H -1.332 0.596 0.244
H 5.530 3.522 5.439
H 1.926 -2.127 -2.851
C 5.531 3.745 4.379
O -3.183 -0.761 1.122
H -0.913 -2.225 -0.489
C -2.884 0.294 -2.504
O -0.493 0.609 -2.241
H 0.805 -1.323 1.230
H 2.707 -0.652 -2.253
O 4.543 2.873 3.811
H -4.925 -1.454 -1.011

Rotational constants (GHz): 0.477, 0.097, 0.087

## CCCC(=O)N[C@H]1CN[C@H](B(O)OC(=O)OC)C[C@@]1(OC)OCC, C14H27BN2O7

51
C14H27BN2O7
C -0.157 0.313 -0.709
H -2.350 1.988 -4.205
C -3.402 1.751 -4.357
C 0.423 -3.289 -0.130
C 2.926 1.698 3.219
H 2.625 0.413 -0.720
O 3.525 0.898 3.902
O 3.393 2.886 2.868
C -3.305 -0.209 -2.765
H -3.990 2.336 -3.647
C -1.819 -0.101 -2.475
C 4.704 3.176 3.373
O 1.712 1.542 2.700
H 4.931 4.174 3.018
H -0.599 -5.097 0.418
H 4.704 3.143 4.458
H -1.390 -4.169 -0.864
H -3.875 0.354 -2.022
H -0.829 2.301 1.849
O -0.974 -0.297 -3.331
O 1.340 -0.632 3.689
H 1.078 -3.798 -0.836
H 1.045 1.718 0.388
C 2.577 -0.612 -0.349
H -1.205 0.272 3.002
H 2.225 -0.464 4.044
H -2.245 0.464 -0.549
H -1.660 -1.130 1.085
H -0.315 -1.834 1.997
H 0.480 0.353 -1.591
H -4.693 0.026 -4.376
H -3.041 -0.303 -4.879
C -0.473 0.311 2.189
H 5.422 2.457 2.988
O 1.565 -0.763 0.636
H 2.407 -1.290 -1.185
B 0.957 0.359 2.868
C -0.010 1.568 0.140
H -1.494 -3.626 0.813
H -3.675 2.073 -5.361
H -0.350 2.427 -0.438
C -0.844 -4.092 0.075
C 0.240 -0.911 0.136
H 3.518 -0.859 0.136
H -3.569 -1.262 -2.642
H 0.977 -3.163 0.801
C -0.623 -0.986 1.388
N -1.513 0.202 -1.187
C -3.647 0.261 -4.171
N -0.863 1.439 1.321
O 0.136 -2.015 -0.708

Rotational constants (GHz): 0.397, 0.128, 0.112